Calculated conformers (gas phase, atoms numbered as in the SMILES, hydrogens last, machine-learned potential, ±0.1 kcal/mol)

**COCC(=O)c1nc([C@@H](O)[C@@H]2CCCCO2)ncc1/C=N/O**

{"conformer": "1", "shape": "C1-O2-C3-C4 -180°; O2-C3-C4-O5 -3°; C3-C4-C6-N7 9°; N7-C8-C9-O10 -27°; C8-C9-O10-H29 43°; C9 on C11 equatorial", "delta_e_kcal_per_mol": 0.00}
{"conformer": "2", "shape": "C1-O2-C3-C4 -135°; O2-C3-C4-O5 -129°; C3-C4-C6-N7 31°; N7-C8-C9-O10 -14°; C8-C9-O10-H29 169°; C9 on C11 equatorial; hydrogen bond O10-H···O16 2.17 Å", "delta_e_kcal_per_mol": 0.43}
{"conformer": "3", "shape": "C1-O2-C3-C4 -174°; O2-C3-C4-O5 -166°; C3-C4-C6-N7 70°; N7-C8-C9-O10 161°; C8-C9-O10-H29 31°; C9 on C11 equatorial; hydrogen bond O10-H···N17 2.11 Å", "delta_e_kcal_per_mol": 1.65}
{"conformer": "4", "shape": "C1-O2-C3-C4 -179°; O2-C3-C4-O5 -177°; C3-C4-C6-N7 93°; N7-C8-C9-O10 -9°; C8-C9-O10-H29 11°; C9 on C11 equatorial; hydrogen bond O10-H···N7 2.01 Å", "delta_e_kcal_per_mol": 2.88}
{"conformer": "5", "shape": "C1-O2-C3-C4 -79°; O2-C3-C4-O5 8°; C3-C4-C6-N7 -15°; N7-C8-C9-O10 -24°; C8-C9-O10-H29 35°; hydrogen bond O10-H···N7 2.12 Å", "delta_e_kcal_per_mol": 4.31}

**COCC(=O)c1nc([C@@H](O)[C@H]2CCCCO2)ncc1/C=N/O**

{"conformer": "1", "shape": "C1-O2-C3-C4 -76°; O2-C3-C4-O5 -1°; C3-C4-C6-N7 8°; N7-C8-C9-O10 -16°; C8-C9-O10-H29 31°; C9 on C11 equatorial; hydrogen bond O10-H···N7 2.12 Å", "delta_e_kcal_per_mol": 0.00}
{"conformer": "2", "shape": "C1-O2-C3-C4 -157°; O2-C3-C4-O5 -128°; C3-C4-C6-N7 32°; N7-C8-C9-O10 -13°; C8-C9-O10-H29 25°; C9 on C11 equatorial; hydrogen bond O10-H···N7 2.06 Å", "delta_e_kcal_per_mol": 0.73}
{"conformer": "3", "shape": "C1-O2-C3-C4 -69°; O2-C3-C4-O5 130°; C3-C4-C6-N7 -41°; N7-C8-C9-O10 168°; C8-C9-O10-H29 22°; C9 on C11 equatorial; hydrogen bond O10-H···N17 2.06 Å", "delta_e_kcal_per_mol": 1.24}
{"conformer": "4", "shape": "C1-O2-C3-C4 -78°; O2-C3-C4-O5 6°; C3-C4-C6-N7 -12°; N7-C8-C9-O10 -10°; C8-C9-O10-H29 6°; C9 on C11 axial; hydrogen bond O10-H···N7 1.99 Å", "delta_e_kcal_per_mol": 3.42}
{"conformer": "5", "shape": "C1-O2-C3-C4 -75°; O2-C3-C4-O5 -1°; C3-C4-C6-N7 71°; N7-C8-C9-O10 -29°; C8-C9-O10-H29 31°; C9 on C11 equatorial; hydrogen bond O10-H···N7 2.11 Å", "delta_e_kcal_per_mol": 5.17}

**COCC(=O)c1ncncn1**

{"conformer": "1", "shape": "C1-O2-C3-C4 -76°; O2-C3-C4-O5 2°; C3-C4-C6-N7 2°", "delta_e_kcal_per_mol": 0.00}
{"conformer": "2", "shape": "C1-O2-C3-C4 -69°; O2-C3-C4-O5 134°; C3-C4-C6-N7 131°", "delta_e_kcal_per_mol": 0.42}
{"conformer": "3", "shape": "C1-O2-C3-C4 168°; O2-C3-C4-O5 136°; C3-C4-C6-N7 142°", "delta_e_kcal_per_mol": 0.64}
{"conformer": "4", "shape": "C1-O2-C3-C4 180°; O2-C3-C4-O5 0°; C3-C4-C6-N7 -1°", "delta_e_kcal_per_mol": 1.09}

**COCC(=O)c1nnn[nH]1**

{"conformer": "1", "shape": "C1-O2-C3-C4 77°; O2-C3-C4-O5 -2°; C3-C4-C6-N7 2°", "delta_e_kcal_per_mol": 0.00}
{"conformer": "2", "shape": "C1-O2-C3-C4 -180°; O2-C3-C4-O5 0°; C3-C4-C6-N7 0°", "delta_e_kcal_per_mol": 0.80}
{"conformer": "3", "shape": "C1-O2-C3-C4 162°; O2-C3-C4-O5 114°; C3-C4-C6-N7 -12°", "delta_e_kcal_per_mol": 1.77}
{"conformer": "4", "shape": "C1-O2-C3-C4 -76°; O2-C3-C4-O5 94°; C3-C4-C6-N7 -11°", "delta_e_kcal_per_mol": 2.09}
{"conformer": "5", "shape": "C1-O2-C3-C4 79°; O2-C3-C4-O5 81°; C3-C4-C6-N7 -2°", "delta_e_kcal_per_mol": 3.02}

**COCC(=O)c1nnncc1OC(F)(F)F**

{"conformer": "1", "shape": "C1-O2-C3-C4 166°; O2-C3-C4-O5 134°; C3-C4-C6-N7 -43°; C10-C11-O12-C13 -2°; C11-O12-C13-F14 62°", "delta_e_kcal_per_mol": 0.00}
{"conformer": "2", "shape": "C1-O2-C3-C4 -78°; O2-C3-C4-O5 4°; C3-C4-C6-N7 -10°; C10-C11-O12-C13 0°; C11-O12-C13-F14 -180°", "delta_e_kcal_per_mol": 0.13}
{"conformer": "3", "shape": "C1-O2-C3-C4 77°; O2-C3-C4-O5 -159°; C3-C4-C6-N7 -123°; C10-C11-O12-C13 15°; C11-O12-C13-F14 173°", "delta_e_kcal_per_mol": 0.57}
{"conformer": "4", "shape": "C1-O2-C3-C4 78°; O2-C3-C4-O5 -4°; C3-C4-C6-N7 5°; C10-C11-O12-C13 84°; C11-O12-C13-F14 173°", "delta_e_kcal_per_mol": 0.70}
{"conformer": "5", "shape": "C1-O2-C3-C4 -180°; O2-C3-C4-O5 0°; C3-C4-C6-N7 -1°; C10-C11-O12-C13 -1°; C11-O12-C13-F14 61°", "delta_e_kcal_per_mol": 1.05}

**COC[C@@](B(O)O)([C@@H]1NC[C@@](C)(F)CN1C=O)[C@@H](OC)[Si](C)(C)C**

{"conformer": "1", "shape": "C1-O2-C3-C4 177°; O2-C3-C4-B5 30°; C3-C4-B5-O6 -110°; C4-B5-O6-H30 -179°; C4-B5-O7-H31 5°; hydrogen bond O7-H···N9 1.86 Å", "delta_e_kcal_per_mol": 0.00}
{"conformer": "2", "shape": "C1-O2-C3-C4 -180°; O2-C3-C4-B5 57°; C3-C4-B5-O6 150°; C4-B5-O6-H30 179°; C4-B5-O7-H31 2°; hydrogen bond O7-H···O2 1.88 Å", "delta_e_kcal_per_mol": 0.99}
{"conformer": "3", "shape": "C1-O2-C3-C4 178°; O2-C3-C4-B5 -131°; C3-C4-B5-O6 -31°; C4-B5-O6-H30 -178°; C4-B5-O7-H31 179°; hydrogen bond N9-H···O2 2.00 Å", "delta_e_kcal_per_mol": 2.48}
{"conformer": "4", "shape": "C1-O2-C3-C4 176°; O2-C3-C4-B5 170°; C3-C4-B5-O6 9°; C4-B5-O6-H30 177°; C4-B5-O7-H31 -3°", "delta_e_kcal_per_mol": 6.19}